Geometry and vibrations, computed (gas phase, Å, at the energy minimum)

C=C(C)C/C=C/N(C)C, C8H15N

24
C=C(C)C/C=C/N(C)C
C 2.029 1.341 -0.438
H 0.895 0.328 -1.947
H -3.571 -0.132 -0.092
C -3.078 -1.102 -0.095
H 1.500 1.585 1.607
N -1.936 -1.066 0.798
H -2.016 -3.114 1.100
C 1.503 1.226 -1.837
C 0.997 1.371 0.662
C -1.112 0.041 0.638
C 3.335 1.406 -0.171
H -0.604 -2.315 1.798
H 0.297 2.192 0.476
H 3.694 1.493 0.846
H -0.678 -2.600 0.050
H 2.311 1.195 -2.564
H -1.658 0.955 0.430
C -1.270 -2.339 0.938
H -3.788 -1.850 0.253
H -2.796 -1.344 -1.128
H 4.073 1.375 -0.961
H 0.857 2.075 -2.072
C 0.222 0.088 0.760
H 0.794 -0.812 0.949

Vibrational wavenumbers, cm⁻¹: 38, 53, 86, 160, 171, 201, 239, 248, 282, 328, 363, 412, 435, 457, 511, 607, 734, 798, 844, 869, 910, 933, 969, 993, 1032, 1063, 1083, 1106, 1114, 1128, 1176, 1198, 1260, 1305, 1324, 1330, 1376, 1390, 1411, 1447, 1450, 1473, 1477, 1487, 1492, 1498, 1502, 1514, 1527, 1702, 1712, 2966, 2973, 3014, 3028, 3062, 3082, 3084, 3090, 3128, 3128, 3131, 3139, 3149, 3175, 3227
Zero-point energy: 566 kJ/mol
Entropy at 298.15 K (vibrations below 60 cm^-1 counted as 60): 431.1 J/(mol K)
Rotational constants (GHz): 3.496, 0.676, 0.644

C=C(C)C/C=C\N(C)C, C8H15N

24
C=C(C)C/C=C\N(C)C
H -0.517 2.038 1.439
C -2.052 0.731 -2.464
C 0.731 0.429 1.518
C 0.735 -1.667 0.239
H -2.325 -0.326 -2.458
H 0.442 -1.128 -0.658
C -0.355 1.051 1.025
C -1.334 0.635 -0.035
H 0.427 1.762 -2.830
C 2.017 -1.441 2.274
H -1.736 0.999 -3.470
C -0.976 1.006 -1.456
H 2.551 -0.717 2.886
H 1.310 -1.982 2.916
H 0.971 1.705 -1.058
H 2.736 -2.156 1.877
H -1.529 -0.438 -0.006
H -2.957 1.292 -2.224
C 0.207 1.518 -1.799
N 1.357 -0.761 1.178
H 1.463 -2.426 -0.042
H -2.298 1.100 0.192
H 1.274 0.953 2.296
H -0.141 -2.176 0.661

Vibrational wavenumbers, cm⁻¹: 40, 56, 82, 166, 185, 229, 242, 264, 290, 328, 395, 418, 434, 466, 569, 668, 721, 743, 839, 855, 920, 941, 964, 980, 1013, 1031, 1072, 1087, 1112, 1129, 1177, 1228, 1255, 1283, 1304, 1366, 1405, 1411, 1441, 1448, 1452, 1480, 1488, 1491, 1494, 1500, 1509, 1518, 1533, 1703, 1707, 2972, 2974, 3023, 3026, 3067, 3080, 3082, 3083, 3126, 3129, 3143, 3144, 3150, 3172, 3235
Zero-point energy: 567 kJ/mol
Entropy at 298.15 K (vibrations below 60 cm^-1 counted as 60): 426.2 J/(mol K)
Rotational constants (GHz): 3.265, 0.827, 0.781